## Calculated conformers (gas phase, atoms numbered as in the SMILES, hydrogens last, ±0.4 kJ/mol)

### FCOc1cccnn1

conformer,shape,ΔE (kJ/mol)
1,F1-C2-O3-C4 -80°; C2-O3-C4-C5 174°,0.0
2,F1-C2-O3-C4 180°; C2-O3-C4-C5 -180°,3.4

### FCOc1ccnnn1

conformer,shape,ΔE (kJ/mol)
1,F1-C2-O3-C4 -80°; C2-O3-C4-C5 175°,0.0
2,F1-C2-O3-C4 180°; C2-O3-C4-C5 -180°,3.8
3,F1-C2-O3-C4 180°; C2-O3-C4-C5 0°,30.1

### FCSc1nc2c([nH]1)CCCC2

conformer,shape,ΔE (kJ/mol)
1,F1-C2-S3-C4 -72°; C2-S3-C4-N5 -122°,0.0
2,F1-C2-S3-C4 -180°; C2-S3-C4-N5 1°,14.8

### FCc1ccnc(NCc2ncon2)n1

conformer,shape,ΔE (kJ/mol)
1,F1-C2-C3-C4 0°; N6-C7-N8-C9 165°; C7-N8-C9-C10 -72°; N8-C9-C10-N11 -52°,0.0
2,F1-C2-C3-C4 0°; N6-C7-N8-C9 -16°; C7-N8-C9-C10 -70°; N8-C9-C10-N11 174°,0.4
3,F1-C2-C3-C4 0°; N6-C7-N8-C9 -17°; C7-N8-C9-C10 -72°; N8-C9-C10-N11 -46°,1.3
4,F1-C2-C3-C4 -1°; N6-C7-N8-C9 167°; C7-N8-C9-C10 179°; N8-C9-C10-N11 41°,1.6
5,F1-C2-C3-C4 1°; N6-C7-N8-C9 -13°; C7-N8-C9-C10 179°; N8-C9-C10-N11 40°,1.7

### FCc1cnncn1

conformer,shape,ΔE (kJ/mol)
1,F1-C2-C3-C4 -2°,0.0
2,F1-C2-C3-C4 -180°,14.4

### FCc1nc(F)nn1/C=C/c1nc(C(F)F)cc2c1CCCN2

conformer,shape,ΔE (kJ/mol)
1,F1-C2-C3-N4 -119°; N7-N8-C9-C10 -2°; C9-C10-C11-N12 2°; N12-C13-C14-F15 88°,0.0
2,F1-C2-C3-N4 -120°; N7-N8-C9-C10 -2°; C9-C10-C11-N12 6°; N12-C13-C14-F15 -134°,0.4
3,F1-C2-C3-N4 121°; N7-N8-C9-C10 1°; C9-C10-C11-N12 -7°; N12-C13-C14-F15 94°,0.8
4,F1-C2-C3-N4 -103°; N7-N8-C9-C10 151°; C9-C10-C11-N12 -4°; N12-C13-C14-F15 -98°,5.9